Calculated bonds broken and formed (isolated molecules, 298.15 K, bond dissociation enthalpies in kcal/mol, ±0.6 kcal/mol):

CC(=O)Nc1cc(O)nc(Br)c1 + chlorine (ClCl) → hydrogen chloride (Cl) + CC(=O)Nc1cc(O)nc(Br)c1Cl: ΔH -27.2 kcal/mol
  broken: H-C in CC(=O)Nc1cc(O)nc(Br)c1 116.0, Cl-Cl in chlorine (ClCl) 57.8
  formed: H-Cl in hydrogen chloride (Cl) 103.0, C-Cl in CC(=O)Nc1cc(O)nc(Br)c1Cl 98.0

CC(=O)Nc1cc([N+](=O)[O-])cc(C(N)=O)n1 + water (O) → CC(=O)NO + NC(=O)c1cc([N+](=O)[O-])ccn1: ΔH 50.2 kcal/mol
  broken: N-C in CC(=O)Nc1cc([N+](=O)[O-])cc(C(N)=O)n1 111.3, O-H in water (O) 118.6
  formed: N-O in CC(=O)NO 70.3, C-H in NC(=O)c1cc([N+](=O)[O-])ccn1 109.4